Calculated conformers of NC(=O)c1cnnc(S)n1 (isolated molecules, atoms numbered as in the SMILES, hydrogens last, ±0.1 kcal/mol):

conformer	shape	ΔE (kcal/mol)
1	H11-N1-C2-O3 0°; N1-C2-C4-C5 -180°; N7-C8-S9-H14 0°	0.00
2	H11-N1-C2-O3 -179°; N1-C2-C4-C5 180°; N7-C8-S9-H14 180°	0.94
3	H11-N1-C2-O3 -162°; N1-C2-C4-C5 37°; N7-C8-S9-H14 0°	7.68
4	H11-N1-C2-O3 -9°; N1-C2-C4-C5 33°; N7-C8-S9-H14 179°	7.84